# Isomers (computed, isolated molecules, 298.15 K)

## C12H14BrN (±0.2 kcal/mol)

isomer                             ΔH relative to the lowest isomer listed (kcal/mol)
C=C[C@@H](Br)C[C@H](C=C)c1ccncc1   0.4
C=C[C@@H](Br)C[C@@H](C=C)c1ccncc1  0.0

## C9H19NOSi (±0.2 kcal/mol)

isomer                          ΔH relative to the lowest isomer listed (kcal/mol)
C=C[C@@H](N)OC/C=C\[Si](C)(C)C  2.0
C=C[C@@H](N)OC/C=C/[Si](C)(C)C  0.0

## C8H11NO3 (±0.5 kcal/mol)

isomer                           ΔH relative to the lowest isomer listed (kcal/mol)
CC(=O)Oc1cocc1N(C)C              44.9
CC(=O)O[C@@H]1NC(=O)[C@H]1C1CC1  31.9
CC(=O)N[C@@H]1CCC=C1C(=O)O       0.0

## C11H10F3NO (±0.7 kcal/mol)

isomer                              ΔH relative to the lowest isomer listed (kcal/mol)
FC(F)(F)c1ccc(/C=N/C[C@@H]2CO2)cc1  31.2
Cc1ccc(C[C@@H](C#N)OC(F)(F)F)cc1    0.0

## C9H11NO2 (±0.5 kcal/mol)

isomer                    ΔH relative to the lowest isomer listed (kcal/mol)
CCOc1cccc(/C=N/O)c1       45.3
CNc1ccc(C=O)c(OC)c1       20.4
C=Cc1ncccc1CC(O)O         15.5
CC(=O)[C@@H]1CCCc2ocnc21  6.4
CNCOC(=O)c1ccccc1         0.0

## C10H12O2 (±0.5 kcal/mol)

isomer                           ΔH relative to the lowest isomer listed (kcal/mol)
C#C/C=C/CO[C@@H](C=C)[C@@H]1CO1  46.1
C=C[C@@H](C=O)OC/C=C\C#CC        21.0
C#C[C@@H](C=C)OC/C=C/C(C)=O      20.3
C#C[C@@H](C=C)OC(=O)CC1CC1       11.3
C#CCC(=O)O[C@@H](C=C)C1CC1       8.8
C#CCC(=O)O[C@@H](C=C)CC=C        2.8
C#CC[C@@H](C=C)OC(=O)CC=C        1.2
C=CC(C=C)OC(=O)CC#CC             0.0